## Effects of one substituent, computed (gas phase, 298.15 K, from a machine-learned potential, ±0.5 kcal/mol)

### Bond dissociation enthalpy

| substituent | molecule | product | bond dissociation enthalpy (kcal/mol) |
| --- | --- | --- | --- |
| H | CCCC(C)C | [CH3] + [CH2]CC(C)C | 89.2 |
| dimethylamino | CC(C)CCCN(C)C | [CH2]CC(C)C + [CH2]N(C)C | 80.7 |
| methoxycarbonyl | COC(=O)CCCC(C)C | [CH2]C(=O)OC + [CH2]CC(C)C | 85.9 |
| vinyl | C=CCCCC(C)C | [CH2]C=C + [CH2]CC(C)C | 74.3 |
| ethyl | CCCCCC(C)C | [CH2]CC + [CH2]CC(C)C | 88.6 |
| phenyl | CC(C)CCCc1ccccc1 | [CH2]CC(C)C + [CH2]c1ccccc1 | 77.1 |
| carboxy | CC(C)CCCC(=O)O | [CH2]CC(C)C + [CH2]C(=O)O | 86.0 |
| benzyl | CC(C)CCCCc1ccccc1 | [CH2]CC(C)C + [CH2]Cc1ccccc1 | 89.3 |
| isopropyl | CC(C)CCCC(C)C | [CH2]C(C)C + [CH2]CC(C)C | 88.5 |
| allyl | C=CCCCCC(C)C | [CH2]CC=C + [CH2]CC(C)C | 89.0 |
| acetamido | CC(=O)NCCCC(C)C | [CH2]NC(C)=O + [CH2]CC(C)C | 83.3 |
| nitro | CC(C)CCC[N+](=O)[O-] | [CH2]CC(C)C + [CH2][N+](=O)[O-] | 91.0 |
| chloro | CC(C)CCCCl | [CH2]CC(C)C + [CH2]Cl | 88.4 |
| aminomethyl | CC(C)CCCCN | [CH2]CC(C)C + [CH2]CN | 88.9 |
| carboxymethyl | CC(C)CCCCC(=O)O | [CH2]CC(C)C + [CH2]CC(=O)O | 89.2 |
| acetoxy | CC(=O)OCCCC(C)C | [CH2]OC(C)=O + [CH2]CC(C)C | 89.3 |
| methoxy | COCCCC(C)C | [CH2]OC + [CH2]CC(C)C | 86.3 |
| 2-oxopropyl | CC(=O)CCCCC(C)C | [CH2]CC(C)=O + [CH2]CC(C)C | 88.9 |
| methylthio | CSCCCC(C)C | [CH2]SC + [CH2]CC(C)C | 81.3 |
| formyl | CC(C)CCCC=O | [CH2]CC(C)C + [CH2]C=O | 82.5 |
| ethynyl | C#CCCCC(C)C | C#C[CH2] + [CH2]CC(C)C | 78.4 |
| cyclopropyl | CC(C)CCCC1CC1 | [CH2]CC(C)C + [CH2]C1CC1 | 86.0 |
| bromo | CC(C)CCCBr | [CH2]CC(C)C + [CH2]Br | 89.7 |
| amino | CC(C)CCCN | [CH2]CC(C)C + [CH2]N | 81.6 |
| acetyl | CC(=O)CCCC(C)C | [CH2]C(C)=O + [CH2]CC(C)C | 83.8 |
| methylsulfonyl | CC(C)CCCS(C)(=O)=O | [CH2]CC(C)C + [CH2]S(C)(=O)=O | 92.7 |
| methyl | CCCCC(C)C | [CH2]C + [CH2]CC(C)C | 88.2 |
| carbamoyl | CC(C)CCCC(N)=O | [CH2]CC(C)C + [CH2]C(N)=O | 86.2 |
| trifluoromethyl | CC(C)CCCC(F)(F)F | [CH2]CC(C)C + [CH2]C(F)(F)F | 93.0 |
| tert-butyl | CC(C)CCCC(C)(C)C | [CH2]CC(C)C + [CH2]C(C)(C)C | 88.6 |
| fluoro | CC(C)CCCF | [CH2]CC(C)C + [CH2]F | 91.7 |
| cyano | CC(C)CCCC#N | [CH2]CC(C)C + [CH2]C#N | 83.4 |
| hydroxymethyl | CC(C)CCCCO | [CH2]CC(C)C + [CH2]CO | 88.9 |
| hydroxy | CC(C)CCCO | [CH2]CC(C)C + [CH2]O | 85.9 |
| mercapto | CC(C)CCCS | [CH2]CC(C)C + [CH2]S | 83.1 |

| substituent | molecule | product | bond dissociation enthalpy (kcal/mol) |
| --- | --- | --- | --- |
| dimethylamino | CC(=O)NC(C)(C)CN(C)C | CC(=O)NC(C)(C)[CH]N(C)C + [H] | 93.5 |
| cyano | CC(=O)NC(C)(C)CC#N | CC(=O)NC(C)(C)[CH]C#N + [H] | 95.3 |
| carboxy | CC(=O)NC(C)(C)CC(=O)O | CC(=O)NC(C)(C)[CH]C(=O)O + [H] | 95.7 |
| hydroxy | CC(=O)NC(C)(C)CO | CC(=O)NC(C)(C)[CH]O + [H] | 93.6 |
| mercapto | CC(=O)NC(C)(C)CS | CC(=O)NC(C)(C)[CH]S + [H] | 96.2 |
| formyl | CC(=O)NC(C)(C)CC=O | CC(=O)NC(C)(C)[CH]C=O + [H] | 92.2 |
| cyclopropyl | CC(=O)NC(C)(C)CC1CC1 | CC(=O)NC(C)(C)[CH]C1CC1 + [H] | 97.7 |
| tert-butyl | CC(=O)NC(C)(C)CC(C)(C)C | CC(=O)NC(C)(C)[CH]C(C)(C)C + [H] | 98.3 |
| fluoro | CC(=O)NC(C)(C)CF | CC(=O)NC(C)(C)[CH]F + [H] | 100.8 |
| nitro | CC(=O)NC(C)(C)C[N+](=O)[O-] | CC(=O)NC(C)(C)[CH][N+](=O)[O-] + [H] | 98.6 |
| methoxycarbonyl | COC(=O)CC(C)(C)NC(C)=O | COC(=O)[CH]C(C)(C)NC(C)=O + [H] | 95.9 |
| ethyl | CCCC(C)(C)NC(C)=O | CC[CH]C(C)(C)NC(C)=O + [H] | 99.6 |
| acetamido | CC(=O)NCC(C)(C)NC(C)=O | CC(=O)N[CH]C(C)(C)NC(C)=O + [H] | 98.4 |
| acetyl | CC(=O)CC(C)(C)NC(C)=O | CC(=O)[CH]C(C)(C)NC(C)=O + [H] | 93.1 |
| amino | CC(=O)NC(C)(C)CN | CC(=O)NC(C)(C)[CH]N + [H] | 95.2 |
| benzyl | CC(=O)NC(C)(C)CCc1ccccc1 | CC(=O)NC(C)(C)[CH]Cc1ccccc1 + [H] | 99.9 |
| vinyl | C=CCC(C)(C)NC(C)=O | C=C[CH]C(C)(C)NC(C)=O + [H] | 87.7 |
| phenyl | CC(=O)NC(C)(C)Cc1ccccc1 | CC(=O)NC(C)(C)[CH]c1ccccc1 + [H] | 92.1 |
| methylsulfonyl | CC(=O)NC(C)(C)CS(C)(=O)=O | CC(=O)NC(C)(C)[CH]S(C)(=O)=O + [H] | 99.6 |
| isopropyl | CC(=O)NC(C)(C)CC(C)C | CC(=O)NC(C)(C)[CH]C(C)C + [H] | 99.3 |
| chloro | CC(=O)NC(C)(C)CCl | CC(=O)NC(C)(C)[CH]Cl + [H] | 99.0 |
| methylthio | CSCC(C)(C)NC(C)=O | CS[CH]C(C)(C)NC(C)=O + [H] | 93.9 |
| H | CC(=O)NC(C)(C)C | [CH2]C(C)(C)NC(C)=O + [H] | 103.2 |
| acetoxy | CC(=O)NC(C)(C)COC(C)=O | CC(=O)NC(C)(C)[CH]OC(C)=O + [H] | 100.7 |
| bromo | CC(=O)NC(C)(C)CBr | CC(=O)NC(C)(C)[CH]Br + [H] | 100.2 |
| methoxy | COCC(C)(C)NC(C)=O | CO[CH]C(C)(C)NC(C)=O + [H] | 96.6 |
| hydroxymethyl | CC(=O)NC(C)(C)CCO | CC(=O)NC(C)(C)[CH]CO + [H] | 99.4 |
| methyl | CCC(C)(C)NC(C)=O | C[CH]C(C)(C)NC(C)=O + [H] | 99.2 |
| trifluoromethyl | CC(=O)NC(C)(C)CC(F)(F)F | CC(=O)NC(C)(C)[CH]C(F)(F)F + [H] | 102.6 |
| carbamoyl | CC(=O)NC(C)(C)CC(N)=O | CC(=O)NC(C)(C)[CH]C(N)=O + [H] | 97.5 |
| ethynyl | C#CCC(C)(C)NC(C)=O | C#C[CH]C(C)(C)NC(C)=O + [H] | 91.2 |

### Proton affinity

| substituent | molecule | product | proton affinity (kcal/mol) |
| --- | --- | --- | --- |
| carboxy | N#Cc1nc(C(=O)O)co1 | N#Cc1[nH+]c(C(=O)O)co1 | 193.8 |
| methyl | Cc1coc(C#N)n1 | Cc1coc(C#N)[nH+]1 | 199.5 |
| formyl | N#Cc1nc(C=O)co1 | N#Cc1[nH+]c(C=O)co1 | 191.1 |
| trifluoromethyl | N#Cc1nc(C(F)(F)F)co1 | N#Cc1[nH+]c(C(F)(F)F)co1 | 184.9 |
| cyclopropyl | N#Cc1nc(C2CC2)co1 | N#Cc1[nH+]c(C2CC2)co1 | 203.3 |
| hydroxy | N#Cc1nc(O)co1 | N#Cc1[nH+]c(O)co1 | 192.4 |
| acetyl | CC(=O)c1coc(C#N)n1 | CC(=O)c1coc(C#N)[nH+]1 | 195.2 |
| methylsulfonyl | CS(=O)(=O)c1coc(C#N)n1 | CS(=O)(=O)c1coc(C#N)[nH+]1 | 189.1 |
| methoxycarbonyl | COC(=O)c1coc(C#N)n1 | COC(=O)c1coc(C#N)[nH+]1 | 197.2 |
| H | N#Cc1ncco1 | N#Cc1[nH+]cco1 | 194.9 |
| nitro | N#Cc1nc([N+](=O)[O-])co1 | N#Cc1[nH+]c([N+](=O)[O-])co1 | 180.8 |
| acetamido | CC(=O)Nc1coc(C#N)n1 | CC(=O)Nc1coc(C#N)[nH+]1 | 201.2 |
| amino | N#Cc1nc(N)co1 | N#Cc1[nH+]c(N)co1 | 198.2 |
| bromo | N#Cc1nc(Br)co1 | N#Cc1[nH+]c(Br)co1 | 191.6 |
| ethyl | CCc1coc(C#N)n1 | CCc1coc(C#N)[nH+]1 | 200.7 |
| benzyl | N#Cc1nc(Cc2ccccc2)co1 | N#Cc1[nH+]c(Cc2ccccc2)co1 | 204.3 |
| aminomethyl | N#Cc1nc(CN)co1 | N#Cc1[nH+]c(CN)co1 | 205.4 |
| tert-butyl | CC(C)(C)c1coc(C#N)n1 | CC(C)(C)c1coc(C#N)[nH+]1 | 202.7 |
| carbamoyl | N#Cc1nc(C(N)=O)co1 | N#Cc1[nH+]c(C(N)=O)co1 | 193.5 |
| hydroxymethyl | N#Cc1nc(CO)co1 | N#Cc1[nH+]c(CO)co1 | 201.4 |
| isopropyl | CC(C)c1coc(C#N)n1 | CC(C)c1coc(C#N)[nH+]1 | 201.8 |
| acetoxy | CC(=O)Oc1coc(C#N)n1 | CC(=O)Oc1coc(C#N)[nH+]1 | 197.1 |
| ethynyl | C#Cc1coc(C#N)n1 | C#Cc1coc(C#N)[nH+]1 | 195.4 |
| dimethylamino | CN(C)c1coc(C#N)n1 | CN(C)c1coc(C#N)[nH+]1 | 202.7 |
| methylthio | CSc1coc(C#N)n1 | CSc1coc(C#N)[nH+]1 | 198.8 |
| fluoro | N#Cc1nc(F)co1 | N#Cc1[nH+]c(F)co1 | 184.8 |
| methoxy | COc1coc(C#N)n1 | COc1coc(C#N)[nH+]1 | 198.1 |
| cyano | N#Cc1coc(C#N)n1 | N#Cc1coc(C#N)[nH+]1 | 181.6 |
| vinyl | C=Cc1coc(C#N)n1 | C=Cc1coc(C#N)[nH+]1 | 198.0 |
| chloro | N#Cc1nc(Cl)co1 | N#Cc1[nH+]c(Cl)co1 | 190.0 |
| phenyl | N#Cc1nc(-c2ccccc2)co1 | N#Cc1[nH+]c(-c2ccccc2)co1 | 201.4 |